## Conformers of Nc1ccc(COCOCC(F)F)cc1 (computed, gas phase, atoms numbered as in the SMILES, hydrogens last, ±0.4 kJ/mol)

| conformer | shape | relative energy (kJ/mol) |
| --- | --- | --- |
| 1 | H16-N1-C2-C3 27°; C4-C5-C6-O7 -56°; C5-C6-O7-C8 -87°; C6-O7-C8-O9 66°; O7-C8-O9-C10 66° | 0.0 |
| 2 | H16-N1-C2-C3 156°; C4-C5-C6-O7 111°; C5-C6-O7-C8 -64°; C6-O7-C8-O9 -67°; O7-C8-O9-C10 -70° | 2.5 |
| 3 | H16-N1-C2-C3 26°; C4-C5-C6-O7 -114°; C5-C6-O7-C8 61°; C6-O7-C8-O9 62°; O7-C8-O9-C10 62° | 2.7 |
| 4 | H16-N1-C2-C3 -27°; C4-C5-C6-O7 -72°; C5-C6-O7-C8 -60°; C6-O7-C8-O9 -61°; O7-C8-O9-C10 -63° | 8.6 |
| 5 | H16-N1-C2-C3 27°; C4-C5-C6-O7 -75°; C5-C6-O7-C8 -96°; C6-O7-C8-O9 66°; O7-C8-O9-C10 62° | 9.9 |